**Enthalpies of isomers of C8H16N2S (calculated, isolated molecules, 298.15 K, machine-learned potential, ±0.9 kJ/mol)**

| isomer | enthalpy above the lowest of these (kJ/mol) |
| --- | --- |
| N[C@H]1C[C@H]2NCCC[C@H]2CS1 | 32 |
| N[C@H]1C[C@@H]2NCCC[C@@H]2CS1 | 14 |
| N[C@H]1C[C@@H]2NCCC[C@H]2CS1 | 7 |
| N[C@H]1C[C@H]2NCCC[C@@H]2CS1 | 0 |